## Reaction enthalpies from bond strengths (computed, isolated molecules, 298.15 K, bond dissociation enthalpies in kJ/mol, machine-learned potential, ±2 kJ/mol)

CC(=O)OC1COC(C(C)=O)C1 + hydrogen bromide, Br -> CC(=O)C1CC(Br)CO1 + acetic acid, CC(=O)O: ΔH -6.1 kJ/mol
  broken: C-O in CC(=O)OC1COC(C(C)=O)C1 377.4, Br-H in hydrogen bromide, Br 364.7
  formed: C-Br in CC(=O)C1CC(Br)CO1 290.9, O-H in acetic acid, CC(=O)O 457.3